Bond dissociation enthalpies, calculated (isolated molecules, 298.15 K, ±2 kJ/mol)

CC(C)c1nccnn1

| bond | radicals formed | bond dissociation enthalpy (kJ/mol) |
| --- | --- | --- |
| C-H | CC(C)c1nc[c]nn1 + [H] (hydrogen atom) | 456 |
| C-H | CC(C)c1n[c]cnn1 + [H] (hydrogen atom) | 437 |
| C-H | [CH2]C(C)c1nccnn1 + [H] (hydrogen atom) | 429 |
| C-C | C[CH]C (isopropyl radical) + [c]1nccnn1 | 429 |
| C-H | C[C](C)c1nccnn1 + [H] (hydrogen atom) | 360 |
| C-C | [CH3] (methyl radical) + C[CH]c1nccnn1 | 327 |

COc1cc2ccc(N(C)C)cc2o1

| bond | radicals formed | bond dissociation enthalpy (kJ/mol) |
| --- | --- | --- |
| C-H | COc1[c]c2ccc(N(C)C)cc2o1 + [H] (hydrogen atom) | 505 |
| C-H | COc1cc2ccc(N(C)C)[c]c2o1 + [H] (hydrogen atom) | 477 |
| C-H | COc1cc2[c]cc(N(C)C)cc2o1 + [H] (hydrogen atom) | 473 |
| C-H | COc1cc2c[c]c(N(C)C)cc2o1 + [H] (hydrogen atom) | 466 |
| C-O | C[O] (methoxy radical) + CN(C)c1ccc2c[c]oc2c1 | 460 |
| C-H | [CH2]Oc1cc2ccc(N(C)C)cc2o1 + [H] (hydrogen atom) | 415 |
| C-N | COc1cc2cc[c]cc2o1 + C[N]C | 391 |
| C-H | [CH2]N(C)c1ccc2cc(OC)oc2c1 + [H] (hydrogen atom) | 376 |
| C-N | C[N]c1ccc2cc(OC)oc2c1 + [CH3] (methyl radical) | 277 |
| C-O | [CH3] (methyl radical) + CN(C)c1ccc2cc([O])oc2c1 | 172 |